Calculated effects of one substituent (isolated molecules, 298.15 K, machine-learned potential, ±0.5 kcal/mol)

Bond dissociation enthalpy:

| substituent | molecule | product | bond dissociation enthalpy (kcal/mol) |
| --- | --- | --- | --- |
| methylsulfonyl | CCCC(C)S(C)(=O)=O | CCC[CH]S(C)(=O)=O + [CH3] | 89.6 |
| cyano | CCCC(C)C#N | CCC[CH]C#N + [CH3] | 82.4 |
| peroxycarboxy | CCCC(C)C(=O)OO | CCC[CH]C(=O)OO + [CH3] | 84.1 |
| trifluoromethyl | CCCC(C)C(F)(F)F | CCC[CH]C(F)(F)F + [CH3] | 90.7 |
| acetyl | CCCC(C)C(C)=O | CCC[CH]C(C)=O + [CH3] | 80.6 |
| carboxy | CCCC(C)C(=O)O | CCC[CH]C(=O)O + [CH3] | 82.9 |
| dimethylamino | CCCC(C)N(C)C | CCC[CH]N(C)C + [CH3] | 80.6 |
| chloro | CCCC(C)Cl | CCC[CH]Cl + [CH3] | 88.8 |
| mercapto | CCCC(C)S | CCC[CH]S + [CH3] | 83.7 |
| benzyl | CCCC(C)Cc1ccccc1 | CCC[CH]Cc1ccccc1 + [CH3] | 88.6 |
| cyclopropyl | CCCC(C)C1CC1 | CCC[CH]C1CC1 + [CH3] | 86.6 |
| fluoro | CCCC(C)F | CCC[CH]F + [CH3] | 92.4 |
| amino | CCCC(C)N | CCC[CH]N + [CH3] | 83.3 |
| carbamoyl | CCCC(C)C(N)=O | CCC[CH]C(N)=O + [CH3] | 83.6 |
| phenyl | CCCC(C)c1ccccc1 | CCC[CH]c1ccccc1 + [CH3] | 77.3 |
| bromo | CCCC(C)Br | CCC[CH]Br + [CH3] | 89.6 |
| ethyl | CCCC(C)CC | CC[CH]CCC + [CH3] | 87.4 |
| methoxycarbonyl | CCCC(C)C(=O)OC | CCC[CH]C(=O)OC + [CH3] | 83.1 |
| hydroxy | CCCC(C)O | CCC[CH]O + [CH3] | 87.1 |
| tert-butyl | CCCC(C)C(C)(C)C | CCC[CH]C(C)(C)C + [CH3] | 85.6 |

Deprotonation enthalpy:

| substituent | molecule | product | deprotonation enthalpy (kcal/mol) |
| --- | --- | --- | --- |
| dimethylamino | CCC1CCN(N(C)C)C(=O)C1 | CCC1[CH-]C(=O)N(N(C)C)CC1 | 372.1 |
| amino | CCC1CCN(N)C(=O)C1 | CCC1[CH-]C(=O)N(N)CC1 | 371.2 |
| tert-butyl | CCC1CCN(C(C)(C)C)C(=O)C1 | CCC1[CH-]C(=O)N(C(C)(C)C)CC1 | 375.8 |
| benzyl | CCC1CCN(Cc2ccccc2)C(=O)C1 | CCC1[CH-]C(=O)N(Cc2ccccc2)CC1 | 370.7 |
| acetamido | CCC1CCN(NC(C)=O)C(=O)C1 | CCC1[CH-]C(=O)N(NC(C)=O)CC1 | 362.8 |
| acetyl | CCC1CCN(C(C)=O)C(=O)C1 | CCC1[CH-]C(=O)N(C(C)=O)CC1 | 358.1 |
| isopropyl | CCC1CCN(C(C)C)C(=O)C1 | CCC1[CH-]C(=O)N(C(C)C)CC1 | 374.8 |
| cyano | CCC1CCN(C#N)C(=O)C1 | CCC1[CH-]C(=O)N(C#N)CC1 | 355.0 |
| hydroxymethyl | CCC1CCN(CO)C(=O)C1 | CCC1[CH-]C(=O)N(CO)CC1 | 366.5 |
| bromo | CCC1CCN(Br)C(=O)C1 | CCC1[CH-]C(=O)N(Br)CC1 | 364.7 |
| methylsulfonyl | CCC1CCN(S(C)(=O)=O)C(=O)C1 | CCC1[CH-]C(=O)N(S(C)(=O)=O)CC1 | 355.7 |
| methyl | CCC1CCN(C)C(=O)C1 | CCC1[CH-]C(=O)N(C)CC1 | 374.8 |
| aminomethyl | CCC1CCN(CN)C(=O)C1 | CCC1[CH-]C(=O)N(CN)CC1 | 370.6 |
| fluoro | CCC1CCN(F)C(=O)C1 | CCC1[CH-]C(=O)N(F)CC1 | 364.0 |
| chloro | CCC1CCN(Cl)C(=O)C1 | CCC1[CH-]C(=O)N(Cl)CC1 | 365.1 |
| acetoxy | CCC1CCN(OC(C)=O)C(=O)C1 | CCC1[CH-]C(=O)N(OC(C)=O)CC1 | 366.4 |
| ethyl | CCC1CCN(CC)C(=O)C1 | CCC1[CH-]C(=O)N(CC)CC1 | 375.0 |
| carbamoyl | CCC1CCN(C(N)=O)C(=O)C1 | CCC1[CH-]C(=O)N(C(N)=O)CC1 | 357.8 |
| phenyl | CCC1CCN(c2ccccc2)C(=O)C1 | CCC1[CH-]C(=O)N(c2ccccc2)CC1 | 366.3 |
| trifluoromethyl | CCC1CCN(C(F)(F)F)C(=O)C1 | CCC1[CH-]C(=O)N(C(F)(F)F)CC1 | 361.9 |